## Computed proton affinities (isolated molecules, 298.15 K, ±0.02 eV)

### N#CC(N)C(=O)OCCN

ion formed             atom  proton affinity (eV)
N#CC(N)C(=O)OCC[NH3+]  N     9.575
N#CC([NH3+])C(=O)OCCN  N     9.198
[NH+]#CC(N)C(=O)OCCN   N     8.394

### CC(C)c1nc(C(=O)O)cs1

ion formed                 atom  proton affinity (eV)
CC(C)c1[nH+]c(C(=O)O)cs1   N     9.541
CC(C)c1nc(C(O)=[OH+])cs1   O     8.915
CC(C)c1nc(C(=O)[OH2+])cs1  O     8.052

### C=CCCC(C)OC(C)=O

ion formed            atom  proton affinity (eV)
C=CCCC(C)OC(C)=[OH+]  O     8.843
C=CCCC(C)[OH+]C(C)=O  O     8.347